Computed bonds broken and formed (isolated molecules, 298.15 K, bond dissociation enthalpies in kJ/mol, machine-learned potential, ±2 kJ/mol):

NCc1cc(N)on1 + ammonia, N → hydrazine, NN + NCc1ccon1; broken N-C in NCc1cc(N)on1 468.8, N-H in ammonia, N 448.6; formed N-N in hydrazine, NN 273.5, C-H in NCc1ccon1 495.0; ΔH 917.4 - 768.5 = 148.9 kJ/mol